## Conformers (computed, isolated molecules, atoms numbered as in the SMILES, hydrogens last, from a machine-learned potential, ±0.1 kcal/mol)

### Cc1cccc(N(C[C@]23CCC[C@H]2CCCS3)c2ccccc2)c1

conformer	shape	ΔE (kcal/mol)
1	C5-C6-N7-C8 154°; C6-N7-C8-C9 -82°; N7-C8-C9-C10 -178°; C6-N7-C18-C19 154°; C8 on C9 axial; C10 on C9 equatorial; C12 on C13 axial	0.00
2	C5-C6-N7-C8 -12°; C6-N7-C8-C9 -85°; N7-C8-C9-C10 50°; C6-N7-C18-C19 -35°; C8 on C9 axial; C10 on C9 equatorial; C12 on C13 axial	0.34
3	C5-C6-N7-C8 -134°; C6-N7-C8-C9 80°; N7-C8-C9-C10 -73°; C6-N7-C18-C19 -167°; C8 on C9 equatorial; C10 on C9 axial; C12 on C13 equatorial	1.39
4	C5-C6-N7-C8 128°; C6-N7-C8-C9 -84°; N7-C8-C9-C10 -52°; C6-N7-C18-C19 -7°; C8 on C9 axial; C10 on C9 equatorial; C12 on C13 axial	1.56
5	C5-C6-N7-C8 -54°; C6-N7-C8-C9 -85°; N7-C8-C9-C10 -54°; C6-N7-C18-C19 -8°; C8 on C9 equatorial; C10 on C9 axial; C12 on C13 equatorial	2.22

### Cc1cccc(/N=C\c2conn2)c1NOC(F)(F)F

conformer	shape	ΔE (kcal/mol)
1	C5-C6-N7-C8 -85°; N7-C8-C9-C10 -6°; C6-C14-N15-O16 -87°; C14-N15-O16-C17 -149°; N15-O16-C17-F18 -59°	0.00
2	C5-C6-N7-C8 77°; N7-C8-C9-C10 5°; C6-C14-N15-O16 -124°; C14-N15-O16-C17 -155°; N15-O16-C17-F18 -59°; hydrogen bond N15-H···N7 2.18 Å	0.80

### Cc1cccc(/N=N/C2CC2)c1

conformer	shape	ΔE (kcal/mol)
1	C5-C6-N7-N8 179°; N7-N8-C9-C10 -147°	0.00
2	C5-C6-N7-N8 -169°; N7-N8-C9-C10 149°	0.05
3	C5-C6-N7-N8 -170°; N7-N8-C9-C10 -145°	0.06
4	C5-C6-N7-N8 -12°; N7-N8-C9-C10 -148°	0.07
5	C5-C6-N7-N8 -10°; N7-N8-C9-C10 145°	0.08

### Cc1cccc(NC(=O)[C@H]2OCCC[C@H]3CCC[C@@H]32)c1

conformer	shape	ΔE (kcal/mol)
1	C5-C6-N7-C8 -3°; C6-N7-C8-O9 0°; N7-C8-C10-O11 22°; hydrogen bond N7-H···O11 2.08 Å	0.00
2	C5-C6-N7-C8 3°; C6-N7-C8-O9 0°; N7-C8-C10-O11 -13°; hydrogen bond N7-H···O11 2.00 Å	0.84
3	C5-C6-N7-C8 4°; C6-N7-C8-O9 -1°; N7-C8-C10-O11 -9°; hydrogen bond N7-H···O11 1.99 Å	0.84
4	C5-C6-N7-C8 180°; C6-N7-C8-O9 0°; N7-C8-C10-O11 -17°; hydrogen bond N7-H···O11 2.03 Å	1.45
5	C5-C6-N7-C8 7°; C6-N7-C8-O9 -1°; N7-C8-C10-O11 -13°; hydrogen bond N7-H···O11 2.02 Å	1.58

### Cc1cccc(NC(=O)[C@H]2OCCC[C@@H]3CCC[C@H]32)c1

conformer	shape	ΔE (kcal/mol)
1	C5-C6-N7-C8 177°; C6-N7-C8-O9 2°; N7-C8-C10-O11 -10°; hydrogen bond N7-H···O11 2.01 Å	0.00
2	C5-C6-N7-C8 2°; C6-N7-C8-O9 0°; N7-C8-C10-O11 -8°; hydrogen bond N7-H···O11 2.01 Å	0.09
3	C5-C6-N7-C8 5°; C6-N7-C8-O9 0°; N7-C8-C10-O11 -6°; hydrogen bond N7-H···O11 2.02 Å	0.11
4	C5-C6-N7-C8 -179°; C6-N7-C8-O9 1°; N7-C8-C10-O11 27°; hydrogen bond N7-H···O11 2.10 Å	1.27
5	C5-C6-N7-C8 174°; C6-N7-C8-O9 2°; N7-C8-C10-O11 -9°; hydrogen bond N7-H···O11 2.01 Å	1.87

### Cc1cccc(NC(=O)C[C@H]2CCC[C@H]2CCO)c1C

conformer	shape	ΔE (kcal/mol)
1	C5-C6-N7-C8 -110°; C6-N7-C8-O9 -9°; N7-C8-C10-C11 177°; C8-C10-C11-C12 162°; C14-C15-C16-C17 -165°; hydrogen bond O18-H···O9 2.06 Å	0.00
2	C5-C6-N7-C8 5°; C6-N7-C8-O9 2°; N7-C8-C10-C11 -140°; C8-C10-C11-C12 65°; C14-C15-C16-C17 -174°	0.48
3	C5-C6-N7-C8 2°; C6-N7-C8-O9 1°; N7-C8-C10-C11 -137°; C8-C10-C11-C12 69°; C14-C15-C16-C17 -73°	0.80
4	C5-C6-N7-C8 10°; C6-N7-C8-O9 0°; N7-C8-C10-C11 -127°; C8-C10-C11-C12 65°; C14-C15-C16-C17 -67°	1.18
5	C5-C6-N7-C8 3°; C6-N7-C8-O9 -3°; N7-C8-C10-C11 -112°; C8-C10-C11-C12 64°; C14-C15-C16-C17 -65°	1.26